## Deprotonation enthalpies of CC(C)NC(=S)NOC(F)(F)F (computed, gas phase, 298.15 K, from a machine-learned potential, ±2 kJ/mol)

| ion formed | atom | deprotonation enthalpy (kJ/mol) |
| --- | --- | --- |
| CC(C)NC(=S)[N-]OC(F)(F)F | N | 1380 |
| CC(C)[N-]C(=S)NOC(F)(F)F | N | 1403 |